## Electron affinities of radicals, calculated (gas phase, 298.15 K, ±1.8 kJ/mol)

radical: anion, electron affinity (kJ/mol)
- CC(=N)OCC[NH]: CC(=N)OCC[NH-], 101
- CC(=N)OCCC[O]: CC(=N)OCCC[O-], 185
- CC(=N)OCC[O]: CC(=N)OCC[O-], 228